Calculated positions (Å), a relaxed molecule. Atoms in the order of the SMILES, hydrogens last

N#CC#CCC(F)(F)F:

11
N#CC#CCC(F)(F)F
N 0.91 -3.92 1.65
C 0.79 -2.84 1.25
C 0.65 -1.55 0.79
C 0.53 -0.42 0.39
C 0.40 0.95 -0.09
C -0.92 1.18 -0.81
F -1.05 0.39 -1.87
F -0.99 2.44 -1.23
F -1.96 0.95 -0.01
H 1.20 1.18 -0.79
H 0.44 1.65 0.74